Computed enthalpies of isomers (gas phase, 298.15 K)

C8H5BClF3N2O7 (±1.3 kJ/mol)

isomer                                        enthalpy above the lowest of these (kJ/mol)
O=C(O)OB(OC(F)(F)F)c1cn(/C=N/O)c(Cl)c1C(=O)O  1.1
O=C(O)OB(OC(F)(F)F)c1cn(/C=N\O)c(Cl)c1C(=O)O  0.0

C7H9F3N4O3S (±3 kJ/mol)

isomer                                     enthalpy above the lowest of these (kJ/mol)
C=C[C@@H](NC)S(=O)(=O)c1n[nH]nc1OC(F)(F)F  134.5
NNc1c(S(N)(=O)=O)cc(CO)nc1C(F)(F)F         0.0

C14H18N6O4 (±1.4 kJ/mol)

isomer                                                                enthalpy above the lowest of these (kJ/mol)
CC1(C)C[C@@H]2C[C@H]([C@@H](N)C=O)[C@@]21C(=O)Nc1nncnc1[N+](=O)[O-]   39.2
CC1(C)C[C@@H]2C[C@@H]([C@H](N)C=O)[C@@]21C(=O)Nc1nncnc1[N+](=O)[O-]   15.2
CC1(C)C[C@@H]2C[C@@H]([C@@H](N)C=O)[C@@]21C(=O)Nc1nncnc1[N+](=O)[O-]  0.0

C13H17ClNP (±1.1 kJ/mol)

isomer                              enthalpy above the lowest of these (kJ/mol)
C=C[C@@H](N/C=C\P(C)C)c1ccc(Cl)cc1  5.7
C=C[C@@H](N/C=C/P(C)C)c1ccc(Cl)cc1  0.0

C3H6BrFO2 (±0.7 kJ/mol)

isomer                  enthalpy above the lowest of these (kJ/mol)
O[C@H](Br)[C@@H](O)CF   4.1
O[C@@H](Br)[C@@H](O)CF  0.0

C7H9BrN2O2 (±2 kJ/mol)

isomer                       enthalpy above the lowest of these (kJ/mol)
OC[C@@H](NO)c1cccnc1Br       151.6
CCO[C@@H](Br)Oc1cnccn1       44.8
C#C[C@@H](CBr)C(=O)NCC(N)=O  35.4
CCOc1nc(OC)ncc1Br            0.0